Vibrations of C[C@@H]1NCC[C@H]2CCO[C@@H]21, C8H15NO (computed, gas phase, harmonic):

Harmonic vibrations (cm^-1): 80, 140, 172, 210, 249, 278, 336, 398, 400, 475, 508, 588, 658, 680, 761, 812, 839, 880, 896, 914, 948, 983, 1004, 1011, 1052, 1060, 1100, 1117, 1130, 1155, 1183, 1199, 1220, 1231, 1238, 1272, 1303, 1321, 1336, 1354, 1368, 1376, 1379, 1395, 1406, 1415, 1426, 1488, 1494, 1501, 1504, 1507, 1514, 1535, 2924, 3016, 3027, 3040, 3044, 3053, 3054, 3056, 3073, 3086, 3096, 3118, 3128, 3140, 3517
Zero-point energy: 599 kJ/mol
Entropy at 298.15 K (vibrations below 60 cm^-1 counted as 60): 387.1 J/(mol K)
Rotational constants (GHz): 2.095, 1.261, 0.915